Calculated torsional energies (gas phase, the rest relaxed at each angle, atoms numbered as in the SMILES, hydrogens last, machine-learned potential, ±0.4 kJ/mol)

C=CC(=O)OC:

C1-C2-C3-O4 angle (degrees)	energy (kJ/mol)
0	0
15	1
30	5
45	10
60	17
75	22
90	24
105	22
120	16
135	10
150	6
165	3
180	2
195	3
210	6
225	10
240	16
255	22
270	24
285	22
300	17
315	10
330	5
345	1

CS(=O)(=O)c1cc(-c2cccs2)n[nH]1:

C1-S2-C5-C6 angle (degrees)	energy (kJ/mol)
0	16
15	14
30	10
45	5
60	2
75	0
90	1
105	4
120	9
135	15
150	21
165	26
180	28
195	26
210	21
225	15
240	9
255	4
270	1
285	0
300	2
315	5
330	10
345	14

C[S@@](=O)[C@H]1CC[C@@H](c2cccs2)CC1:

C1-S2-C4-C5 angle (degrees)	energy (kJ/mol)
0	25
15	23
30	18
45	12
60	7
75	5
90	8
105	13
120	15
135	13
150	7
165	2
180	0
195	4
210	13
225	24
240	29
255	26
270	18
285	11
300	7
315	7
330	12
345	20

Cc1ccc(C[N+](=O)[O-])cc1:

C4-C5-C6-N7 angle (degrees)	energy (kJ/mol)
0	8
15	7
30	6
45	4
60	2
75	0
90	0
105	0
120	2
135	4
150	6
165	7
180	8
195	7
210	6
225	4
240	2
255	0
270	0
285	0
300	2
315	4
330	6
345	7